Computed positions (Å), relaxed molecules. Atoms in the order of the SMILES, hydrogens last

FC(F)(F)Oc1ccc(-c2ccncc2)cc1

Aromatic bonds: C6:C7, C6:C17, C7:C8, C8:C9, C9:C16, C10:C11, C10:C15, C11:C12, C12:N13, N13:C14, C14:C15, C16:C17

| atom | x (Å) | y (Å) | z (Å) |
| --- | --- | --- | --- |
| F1 | -2.483 | 1.772 | -3.712 |
| C2 | -2.488 | 0.449 | -3.879 |
| F3 | -1.365 | 0.128 | -4.522 |
| F4 | -3.513 | 0.131 | -4.644 |
| O5 | -2.630 | -0.219 | -2.719 |
| C6 | -1.655 | -0.129 | -1.733 |
| C7 | -0.560 | 0.721 | -1.771 |
| C8 | 0.328 | 0.711 | -0.702 |
| C9 | 0.144 | -0.126 | 0.396 |
| C10 | 1.093 | -0.114 | 1.527 |
| C11 | 1.688 | 1.069 | 1.965 |
| C12 | 2.571 | 1.030 | 3.035 |
| N13 | 2.899 | -0.085 | 3.691 |
| C14 | 2.327 | -1.215 | 3.268 |
| C15 | 1.432 | -1.282 | 2.208 |
| C16 | -0.968 | -0.973 | 0.402 |
| C17 | -1.865 | -0.976 | -0.653 |
| H18 | -0.383 | 1.379 | -2.607 |
| H19 | 1.194 | 1.359 | -0.740 |
| H20 | 1.450 | 2.014 | 1.497 |
| H21 | 3.034 | 1.943 | 3.388 |
| H22 | 2.603 | -2.115 | 3.801 |
| H23 | 1.026 | -2.238 | 1.907 |
| H24 | -1.147 | -1.620 | 1.250 |
| H25 | -2.732 | -1.620 | -0.652 |

CC(=O)O[SiH2]CF

Double bond: C2=O3

| atom | x (Å) | y (Å) | z (Å) |
| --- | --- | --- | --- |
| C1 | -1.196 | -2.028 | 1.025 |
| C2 | -0.411 | -1.132 | 0.120 |
| O3 | -0.474 | -1.120 | -1.084 |
| O4 | 0.410 | -0.302 | 0.795 |
| Si5 | 1.331 | 0.788 | -0.088 |
| C6 | 0.249 | 1.999 | -1.028 |
| F7 | -0.535 | 2.724 | -0.120 |
| H8 | -0.510 | -2.664 | 1.581 |
| H9 | -1.741 | -1.424 | 1.747 |
| H10 | -1.878 | -2.632 | 0.441 |
| H11 | 2.091 | 1.497 | 0.948 |
| H12 | 2.226 | 0.087 | -1.021 |
| H13 | 0.856 | 2.712 | -1.591 |
| H14 | -0.419 | 1.493 | -1.723 |